## Computed conformers of OCn1ncnn1 (gas phase, atoms numbered as in the SMILES, hydrogens last, ±0.4 kJ/mol)

| conformer | shape | ΔE (kJ/mol) |
| --- | --- | --- |
| 1 | H8-O1-C2-N3 -69°; O1-C2-N3-N4 72° | 0.00 |
| 2 | H8-O1-C2-N3 -70°; O1-C2-N3-N4 -89° | 0.78 |